Calculated effects of one substituent (isolated molecules, 298.15 K, ±2 kJ/mol)

Bond dissociation enthalpy

substituent,molecule,product,bond dissociation enthalpy (kJ/mol)
tert-butyl,CC(C)(C)CC(C)(C)Cl,C[C](Cl)CC(C)(C)C + [CH3],345
isopropyl,CC(C)CC(C)(C)Cl,C[C](Cl)CC(C)C + [CH3],356
mercapto,CC(C)(Cl)CS,[CH3] + C[C](Cl)CS,361
aminomethyl,CC(C)(Cl)CCN,[CH3] + C[C](Cl)CCN,362
benzyl,CC(C)(Cl)CCc1ccccc1,[CH3] + C[C](Cl)CCc1ccccc1,362
ethyl,CCCC(C)(C)Cl,CCC[C](C)Cl + [CH3],365
methyl,CCC(C)(C)Cl,CC[C](C)Cl + [CH3],366
methoxycarbonyl,COC(=O)CC(C)(C)Cl,COC(=O)C[C](C)Cl + [CH3],369
amino,CC(C)(Cl)CN,[CH3] + C[C](Cl)CN,370
fluoro,CC(C)(Cl)CF,[CH3] + C[C](Cl)CF,372
cyano,CC(C)(Cl)CC#N,[CH3] + C[C](Cl)CC#N,374
acetamido,CC(=O)NCC(C)(C)Cl,C[C](Cl)CNC(C)=O + [CH3],374

Proton affinity

substituent,molecule,product,proton affinity (kJ/mol)
hydroxy,C=CCN(C)C(=O)CO,C=CCN(C)C(=[OH+])CO,914
H,C=CCN(C)C(C)=O,C=CCN(C)C(C)=[OH+],916
ethynyl,C#CCC(=O)N(C)CC=C,C#CCC(=[OH+])N(C)CC=C,920
carboxy,C=CCN(C)C(=O)CC(=O)O,C=CCN(C)C(=[OH+])CC(=O)O,927
tert-butyl,C=CCN(C)C(=O)CC(C)(C)C,C=CCN(C)C(=[OH+])CC(C)(C)C,929
methylthio,C=CCN(C)C(=O)CSC,C=CCN(C)C(=[OH+])CSC,932
vinyl,C=CCC(=O)N(C)CC=C,C=CCC(=[OH+])N(C)CC=C,934
cyclopropyl,C=CCN(C)C(=O)CC1CC1,C=CCN(C)C(=[OH+])CC1CC1,941
acetyl,C=CCN(C)C(=O)CC(C)=O,C=CCN(C)C(=[OH+])CC(C)=O,942
hydroxymethyl,C=CCN(C)C(=O)CCO,C=CCN(C)C(=[OH+])CCO,945
carbamoyl,C=CCN(C)C(=O)CC(N)=O,C=CCN(C)C(=[OH+])CC(N)=O,949
amino,C=CCN(C)C(=O)CN,C=CCN(C)C(=[OH+])CN,954

substituent,molecule,product,proton affinity (kJ/mol)
cyano,CN(CCO)C(=O)CC#N,CN(CCO)C(=[OH+])CC#N,890
nitro,CN(CCO)C(=O)C[N+](=O)[O-],CN(CCO)C(=[OH+])C[N+](=O)[O-],898
mercapto,CN(CCO)C(=O)CS,CN(CCO)C(=[OH+])CS,928
propynyl,CC#CCC(=O)N(C)CCO,CC#CCC(=[OH+])N(C)CCO,938
vinyl,C=CCC(=O)N(C)CCO,C=CCC(=[OH+])N(C)CCO,940
carboxy,CN(CCO)C(=O)CC(=O)O,CN(CCO)C(=[OH+])CC(=O)O,941
benzyl,CN(CCO)C(=O)CCc1ccccc1,CN(CCO)C(=[OH+])CCc1ccccc1,943
tert-butyl,CN(CCO)C(=O)CC(C)(C)C,CN(CCO)C(=[OH+])CC(C)(C)C,947
methoxy,COCC(=O)N(C)CCO,COCC(=[OH+])N(C)CCO,947
hydroxymethyl,CN(CCO)C(=O)CCO,CN(CCO)C(=[OH+])CCO,951
carbamoyl,CN(CCO)C(=O)CC(N)=O,CN(CCO)C(=[OH+])CC(N)=O,955
methoxycarbonyl,COC(=O)CC(=O)N(C)CCO,COC(=O)CC(=[OH+])N(C)CCO,959